Calculated bonds broken and formed (isolated molecules, 298.15 K, bond dissociation enthalpies in kcal/mol, ±0.5 kcal/mol)

CC(CS)C(=O)O + O → O=C(O)C(CO)CS + [H][H]
Broken: C-H in CC(CS)C(=O)O 101.6, O-H in O 118.6
Formed: C-O in O=C(O)C(CO)CS 95.2, H-H in [H][H] 104.1
ΔH = 220.2 - 199.3 = 20.9 kcal/mol